Isomers (calculated, isolated molecules, 298.15 K, ±0.01 eV):

C13H16O:

isomer,relative enthalpy (eV)
C=C[C@@H]1C[C@@H](Cc2ccccc2)CO1,0.000
C=C[C@@H]1C[C@H](Cc2ccccc2)CO1,0.004

C22H35N:

isomer,relative enthalpy (eV)
CN(C)[C@@H]1CCC[C@@H](CCCc2ccccc2)[C@@H]2CCC[C@@H]2C1,0.000
CN(C)[C@@H]1CCC[C@@H](CCCc2ccccc2)[C@@H]2CCC[C@H]2C1,0.036
CN(C)[C@@H]1CCC[C@H](CCCc2ccccc2)[C@@H]2CCC[C@@H]2C1,0.177
CN(C)[C@@H]1CCC[C@@H](CCCc2ccccc2)[C@H]2CCC[C@H]2C1,0.225

C6H11Br:

isomer,relative enthalpy (eV)
CC(C)/C=C/CBr,0.000
CC(C)/C=C\CBr,0.058